**Calculated conformers (isolated molecules, atoms numbered as in the SMILES, hydrogens last, ±0.1 kcal/mol)**

**CSc1coc(S)n1**

| conformer | shape | energy above the lowest (kcal/mol) |
| --- | --- | --- |
| 1 | C1-S2-C3-C4 130°; O5-C6-S7-H13 177° | 0.00 |
| 2 | C1-S2-C3-C4 134°; O5-C6-S7-H13 3° | 0.41 |

**CSc1coc([N+](=O)[O-])n1**

| conformer | shape | energy above the lowest (kcal/mol) |
| --- | --- | --- |
| 1 | C1-S2-C3-C4 136°; O5-C6-N7-O8 3° | 0.00 |
| 2 | C1-S2-C3-C4 0°; O5-C6-N7-O8 0° | 0.62 |